**Computed bond lengths and angles (gas phase, atoms numbered as in the SMILES, hydrogens last)**

C=C(/C=C\C1CC1)c1ccc([N+](=O)[O-])cc1:

bond: length (Å)
C1=C2: 1.344
C2-C3: 1.472
C3=C4: 1.343
C4-C5: 1.471
C5-C6: 1.510
C6-C7: 1.496
C2-C8: 1.483
C8:C9: 1.399
C9:C10: 1.386
C10:C11: 1.387
C11-N12: 1.467
N12=O13: 1.223
N12-O14: 1.223
C11:C15: 1.386
C15:C16: 1.388
C7-C5: 1.513
C16:C8: 1.398
C1-H17: 1.081
C1-H18: 1.080
C3-H19: 1.083
C4-H20: 1.086
C5-H21: 1.079
C6-H22: 1.079
C6-H23: 1.080
C7-H24: 1.079
C7-H25: 1.080
C9-H26: 1.080
C10-H27: 1.078
C15-H28: 1.078
C16-H29: 1.081

angle: value (degrees)
C1-C2-C3: 119.9
C1-C2-C8: 119.7
C3-C2-C8: 120.3
C2-C3-C4: 127.7
C3-C4-C5: 128.2
C4-C5-C6: 117.9
C4-C5-C7: 118.5
C6-C5-C7: 59.3
C5-C6-C7: 60.5
C6-C7-C5: 60.2
C2-C8-C9: 120.2
C2-C8-C16: 120.9
C9-C8-C16: 118.8
C8-C9-C10: 121.0

C=C(/C=C/C1CC1)c1ccco1:

bond: length (Å)
C1=C2: 1.344
C2-C3: 1.472
C3=C4: 1.337
C4-C5: 1.478
C5-C6: 1.499
C6-C7: 1.502
C2-C8: 1.455
C8:C9: 1.364
C9:C10: 1.429
C10:C11: 1.355
C11:O12: 1.358
C7-C5: 1.512
O12:C8: 1.364
C1-H13: 1.080
C1-H14: 1.079
C3-H15: 1.084
C4-H16: 1.085
C5-H17: 1.082
C6-H18: 1.079
C6-H19: 1.079
C7-H20: 1.079
C7-H21: 1.079
C9-H22: 1.075
C10-H23: 1.075
C11-H24: 1.074

angle: value (degrees)
C1-C2-C3: 122.6
C1-C2-C8: 121.7
C3-C2-C8: 115.7
C2-C3-C4: 123.9
C3-C4-C5: 125.4
C4-C5-C6: 121.8
C4-C5-C7: 119.2
C6-C5-C7: 59.9
C5-C6-C7: 60.5
C6-C7-C5: 59.7
C2-C8-C9: 132.1
C2-C8-O12: 118.2
C9-C8-O12: 109.8
C8-C9-C10: 106.5

C=C(/C=C\C1CC1)c1ccco1:

bond: length (Å)
C1=C2: 1.343
C2-C3: 1.475
C3=C4: 1.340
C4-C5: 1.470
C5-C6: 1.509
C6-C7: 1.497
C2-C8: 1.455
C8:C9: 1.364
C9:C10: 1.430
C10:C11: 1.355
C11:O12: 1.359
C7-C5: 1.513
O12:C8: 1.364
C1-H13: 1.080
C1-H14: 1.080
C3-H15: 1.084
C4-H16: 1.086
C5-H17: 1.079
C6-H18: 1.080
C6-H19: 1.079
C7-H20: 1.079
C7-H21: 1.080
C9-H22: 1.075
C10-H23: 1.075
C11-H24: 1.074

angle: value (degrees)
C1-C2-C3: 122.9
C1-C2-C8: 121.6
C3-C2-C8: 115.5
C2-C3-C4: 126.0
C3-C4-C5: 127.2
C4-C5-C6: 118.3
C4-C5-C7: 118.5
C6-C5-C7: 59.4
C5-C6-C7: 60.4
C6-C7-C5: 60.2
C2-C8-C9: 132.0
C2-C8-O12: 118.2
C9-C8-O12: 109.8
C8-C9-C10: 106.5